Distorted molecules, computed positions (Å) and forces (eV/Å, ±0.009). Atoms in the order of the SMILES, hydrogens last

## C=C[C@@H](S/C=C/S)[Si](C)(C)C

Energy above the relaxed shape: 0.298 eV

atom	x (Å)	y (Å)	z (Å)	Fx (eV/Å)	Fy (eV/Å)	Fz (eV/Å)
C1	2.519	1.120	0.315	-0.485	1.326	-0.921
C2	1.259	1.148	-0.114	-0.045	-1.776	0.759
C3	0.253	0.045	0.182	0.746	0.716	-0.610
S4	-1.198	0.776	0.945	-0.598	-0.157	-0.043
C5	-0.523	1.373	2.433	-0.968	-0.846	-0.956
C6	-1.171	1.309	3.569	-1.558	-0.289	1.481
S7	-0.647	2.215	4.978	0.092	-0.103	0.351
Si8	-0.239	-0.839	-1.447	-0.486	-0.882	0.971
C9	-1.515	-2.159	-0.960	-0.986	0.566	-1.453
C10	1.278	-1.673	-2.124	-0.220	0.407	0.686
C11	-0.954	0.379	-2.628	-0.829	-0.527	-0.815
H12	3.188	1.927	0.042	0.106	-0.141	0.119
H13	2.865	0.334	0.910	0.583	-0.991	0.810
H14	0.891	1.926	-0.714	-0.354	1.078	-0.698
H15	0.700	-0.678	0.866	-0.036	-0.149	0.017
H16	0.397	1.826	2.369	2.058	1.038	-0.171
H17	-2.150	0.821	3.658	0.473	0.142	-0.141
H18	-1.019	1.327	5.928	0.073	0.190	-0.345
H19	-2.473	-1.701	-0.629	0.659	-0.189	0.015
H20	-1.161	-2.825	-0.203	0.249	-0.360	0.549
H21	-1.804	-2.778	-1.849	0.392	0.422	0.608
H22	1.083	-2.193	-3.028	-0.345	-0.572	-0.856
H23	1.675	-2.380	-1.405	0.155	-0.087	0.141
H24	2.021	-0.934	-2.351	0.586	0.384	0.002
H25	-1.827	0.897	-2.211	0.318	0.054	-0.025
H26	-1.326	-0.167	-3.530	0.322	0.365	0.597
H27	-0.205	1.080	-2.964	0.099	0.378	-0.072

Bond to hydrogen, length, relaxed length, force on H away from its neighbour:
C1–H12 1.083 1.081 -0.070
C1–H13 1.045 1.082 1.400
C2–H14 1.049 1.086 1.323
C3–H15 1.091 1.095 0.095
C5–H16 1.027 1.085 2.311
C6–H17 1.097 1.082 -0.497
S7–H18 1.353 1.338 -0.387
C9–H19 1.112 1.090 -0.641
C9–H20 1.069 1.092 0.696
C9–H21 1.121 1.092 -0.816
C10–H22 1.061 1.091 1.073
C10–H23 1.084 1.091 0.207
C10–H24 1.072 1.090 0.670
C11–H25 1.097 1.090 -0.237
C11–H26 1.118 1.091 -0.767
C11–H27 1.079 1.091 0.337

## SCc1ccc(Cl)cc1

Energy above the relaxed shape: 0.429 eV

atom	x (Å)	y (Å)	z (Å)	Fx (eV/Å)	Fy (eV/Å)	Fz (eV/Å)
S1	1.342	-1.481	2.461	-0.134	-0.155	0.855
C2	0.196	-1.806	1.125	2.057	1.266	-3.123
C3	-0.068	-0.543	0.236	-0.111	-2.353	2.149
C4	0.441	-0.419	-1.024	2.304	-3.182	-0.848
C5	0.258	0.679	-1.776	-0.421	1.931	-1.410
C6	-0.535	1.705	-1.275	-0.424	0.358	0.786
Cl7	-0.846	3.137	-2.207	0.145	-0.161	-0.072
C8	-1.087	1.630	0.004	0.847	-1.725	-0.141
C9	-0.832	0.438	0.765	-1.546	3.202	0.583
H10	2.330	-0.947	1.762	0.164	0.116	-0.364
H11	0.619	-2.562	0.433	-0.259	0.175	0.587
H12	-0.678	-2.181	1.537	-1.619	-0.570	0.865
H13	1.089	-1.275	-1.431	-1.035	1.364	0.597
H14	0.694	0.824	-2.758	0.001	-0.282	0.092
H15	-1.657	2.452	0.367	-0.364	0.291	0.351
H16	-1.230	0.421	1.803	0.394	-0.276	-0.907

Bond to hydrogen, length, relaxed length, force on H away from its neighbour:
S1–H10 1.323 1.337 0.362
C2–H11 1.109 1.087 -0.584
C2–H12 1.036 1.089 1.915
C4–H13 1.148 1.082 -1.813
C5–H14 1.084 1.080 -0.121
C8–H15 1.064 1.080 0.540
C9–H16 1.112 1.083 -0.984